Proton affinities (computed, gas phase, 298.15 K, from a machine-learned potential, ±2 kJ/mol)

C#CCC(N)CC(=O)O

ion formed	atom	proton affinity (kJ/mol)
C#CCC([NH3+])CC(=O)O	N	939.8

C#CCC(N)CC(C)C

ion formed	atom	proton affinity (kJ/mol)
C#CCC([NH3+])CC(C)C	N	936.7

C#CCC(N)CC1CC1

ion formed	atom	proton affinity (kJ/mol)
C#CCC([NH3+])CC1CC1	N	943.5

C#CCC(N)F

ion formed	atom	proton affinity (kJ/mol)
C#CCC([NH3+])F	N	857.7